Enthalpies of isomers (computed, isolated molecules, 298.15 K, from a machine-learned potential, ±0.2 kcal/mol):

C7H13F2N

{"isomer": "C[C@@H]1CNCC[C@H]1C(F)F", "relative_enthalpy_kcal_per_mol": 0.0}
{"isomer": "C[C@@H]1CNCC[C@@H]1C(F)F", "relative_enthalpy_kcal_per_mol": 1.1}

C9H17O3P

{"isomer": "CC(=O)O[C@@H]1CCC[C@@H]1P(C)(C)=O", "relative_enthalpy_kcal_per_mol": 0.0}
{"isomer": "CC(=O)O[C@@H]1CCC[C@H]1P(C)(C)=O", "relative_enthalpy_kcal_per_mol": 0.7}

C14H22N2O2S4

{"isomer": "CO[C@@H]1CCS[C@H](OCCS[C@H]2CCSc3[nH]cnc3C2)S1", "relative_enthalpy_kcal_per_mol": 0.0}
{"isomer": "CO[C@@H]1CCS[C@@H](OCCS[C@H]2CCSc3[nH]cnc3C2)S1", "relative_enthalpy_kcal_per_mol": 1.7}
{"isomer": "CO[C@@H]1CCS[C@@H](OCCS[C@@H]2CCSc3[nH]cnc3C2)S1", "relative_enthalpy_kcal_per_mol": 4.2}
{"isomer": "CO[C@@H]1CCS[C@H](OCCS[C@@H]2CCSc3[nH]cnc3C2)S1", "relative_enthalpy_kcal_per_mol": 5.1}

C9H16N2O2S2

{"isomer": "O=S(=O)(NC1CNC1)[C@@]12CCC[C@@H]1CS2", "relative_enthalpy_kcal_per_mol": 0.0}
{"isomer": "O=S(=O)(NC1CNC1)[C@@]12CCC[C@H]1CS2", "relative_enthalpy_kcal_per_mol": 22.6}

C8H13N

{"isomer": "C=CC[C@@H]1N[C@H]1CC=C", "relative_enthalpy_kcal_per_mol": 0.0}
{"isomer": "C=CC[C@@H]1N[C@@H]1CC=C", "relative_enthalpy_kcal_per_mol": 0.5}

C16H12N2

{"isomer": "C=C(/C=C/c1ccncc1)c1ccc(C#N)cc1", "relative_enthalpy_kcal_per_mol": 0.0}
{"isomer": "C=C(/C=C\\c1ccncc1)c1ccc(C#N)cc1", "relative_enthalpy_kcal_per_mol": 2.9}